# Bond strengths (calculated, isolated molecules, 298.15 K, from a machine-learned potential, ±3 kJ/mol)

## C#CCNC(=O)CS(C)(=O)=O

bond: radicals formed | bond dissociation enthalpy (kJ/mol)
- C-S: C#CCNC([CH2])=O + C[S](=O)=O | 290
- C-S: C#CCNC(=O)C[S](=O)=O + [CH3] | 314
- C-H: C#C[CH]NC(=O)CS(C)(=O)=O + [H] | 347
- C-N: C#C[CH2] + CS(=O)(=O)CC([NH])=O | 358
- C-C: C#CCN[C]=O + [CH2]S(C)(=O)=O | 384
- C-H: C#CCNC(=O)[CH]S(C)(=O)=O + [H] | 421
- C-N: C#CC[NH] + CS(=O)(=O)C[C]=O | 426
- C-H: C#CCNC(=O)CS([CH2])(=O)=O + [H] | 440
- N-H: C#CC[N]C(=O)CS(C)(=O)=O + [H] | 462
- C-C: [C]#C + [CH2]NC(=O)CS(C)(=O)=O | 486
- C-H: [C]#CCNC(=O)CS(C)(=O)=O + [H] | 559

## O=C(Nc1nc(NS(=O)(=O)c2csnn2)n[nH]1)c1cnn[nH]1

- N-S: [NH]c1n[nH]c(NC(=O)c2cnn[nH]2)n1 + O=[S](=O)c1csnn1 | 273
- C-N: O=[C]c1cnn[nH]1 + [NH]c1nc(NS(=O)(=O)c2csnn2)n[nH]1 | 360
- C-S: O=C(Nc1nc(N[S](=O)=O)n[nH]1)c1cnn[nH]1 + [c]1csnn1 | 361
- N-H: O=C(NC1=NC(NS(=O)(=O)c2csnn2)=N[N]1)c1cnn[nH]1 + [H] | 385
- N-H: O=C([N]c1nc(NS(=O)(=O)c2csnn2)n[nH]1)c1cnn[nH]1 + [H] | 403
- N-H: O=C(Nc1nc([N]S(=O)(=O)c2csnn2)n[nH]1)c1cnn[nH]1 + [H] | 405
- N-H: O=C(Nc1nc(NS(=O)(=O)c2csnn2)n[nH]1)C1=CN=N[N]1 + [H] | 451
- C-C: O=[C]Nc1nc(NS(=O)(=O)c2csnn2)n[nH]1 + [c]1cnn[nH]1 | 471
- C-N: O=C(Nc1n[c]n[nH]1)c1cnn[nH]1 + [NH]S(=O)(=O)c1csnn1 | 472
- C-H: O=C(Nc1nc(NS(=O)(=O)c2csnn2)n[nH]1)c1[c]nn[nH]1 + [H] | 499
- C-H: O=C(Nc1nc(NS(=O)(=O)c2[c]snn2)n[nH]1)c1cnn[nH]1 + [H] | 507
- C-N: [NH]C(=O)c1cnn[nH]1 + O=S(=O)(Nc1n[c][nH]n1)c1csnn1 | 510

## CC(C)(C)c1cccc2cc(C(F)(F)F)[nH]c12

- C-C: [CH3] + C[C](C)c1cccc2cc(C(F)(F)F)[nH]c12 | 315
- N-H: CC(C)(C)c1cccc2c1[N]C(C(F)(F)F)=C2 + [H] | 382
- C-C: C[C](C)C + FC(F)(F)c1cc2ccc[c]c2[nH]1 | 415
- C-H: [CH2]C(C)(C)c1cccc2cc(C(F)(F)F)[nH]c12 + [H] | 419
- C-H: CC(C)(C)c1[c]ccc2cc(C(F)(F)F)[nH]c12 + [H] | 466
- C-H: CC(C)(C)c1c[c]cc2cc(C(F)(F)F)[nH]c12 + [H] | 473
- C-H: CC(C)(C)c1cc[c]c2cc(C(F)(F)F)[nH]c12 + [H] | 476
- C-C: CC(C)(C)c1cccc2c[c][nH]c12 + F[C](F)F | 487
- C-F: CC(C)(C)c1cccc2cc([C](F)F)[nH]c12 + [F] | 503
- C-H: CC(C)(C)c1cccc2[c]c(C(F)(F)F)[nH]c12 + [H] | 506

## COC(Cc1cccs1)=NCCc1ccccc1

- C-C: [CH2]N=C(Cc1cccs1)OC + [CH2]c1ccccc1 | 292
- C-O: [CH3] + [O]C(Cc1cccs1)=NCCc1ccccc1 | 310
- C-C: CO[C]=NCCc1ccccc1 + [CH2]c1cccs1 | 338
- C-H: COC([CH]c1cccs1)=NCCc1ccccc1 + [H] | 350
- C-N: COC(=[N])Cc1cccs1 + [CH2]Cc1ccccc1 | 351
- C-H: COC(Cc1cccs1)=N[CH]Cc1ccccc1 + [H] | 374
- C-H: COC(Cc1cccs1)=NC[CH]c1ccccc1 + [H] | 384
- C-O: C[O] + [C](Cc1cccs1)=NCCc1ccccc1 | 406
- C-H: [CH2]OC(Cc1cccs1)=NCCc1ccccc1 + [H] | 414
- C-C: [CH2]C(=NCCc1ccccc1)OC + [c]1cccs1 | 427
- C-C: [CH2]CN=C(Cc1cccs1)OC + [c]1ccccc1 | 443
- C-H: COC(Cc1cccs1)=NCCc1c[c]ccc1 + [H] | 470
- C-H: COC(Cc1cccs1)=NCCc1cc[c]cc1 + [H] | 472
- C-H: COC(Cc1cccs1)=NCCc1[c]cccc1 + [H] | 472
- C-H: COC(Cc1c[c]cs1)=NCCc1ccccc1 + [H] | 483
- C-H: COC(Cc1[c]ccs1)=NCCc1ccccc1 + [H] | 484
- C-H: COC(Cc1cc[c]s1)=NCCc1ccccc1 + [H] | 491

## ON1C=CNC=C1

- N-O: [OH] + C1=CNC=C[N]1 | 120
- O-H: [O]N1C=CNC=C1 + [H] | 273
- N-H: ON1C=C[N]C=C1 + [H] | 287
- C-H: ON1[C]=CNC=C1 + [H] | 406
- C-H: ON1C=[C]NC=C1 + [H] | 443

## Cc1cccc(C(=O)Cc2ccccc2)c1

- C-C: Cc1cccc([C]=O)c1 + [CH2]c1ccccc1 | 300
- C-H: Cc1cccc(C(=O)[CH]c2ccccc2)c1 + [H] | 352
- C-H: [CH2]c1cccc(C(=O)Cc2ccccc2)c1 + [H] | 376
- C-C: [CH2]C(=O)c1cccc(C)c1 + [c]1ccccc1 | 406
- C-C: Cc1c[c]ccc1 + O=[C]Cc1ccccc1 | 411
- C-C: [CH3] + O=C(Cc1ccccc1)c1c[c]ccc1 | 432
- C-H: Cc1[c]c(C(=O)Cc2ccccc2)ccc1 + [H] | 465
- C-H: Cc1cc[c]c(C(=O)Cc2ccccc2)c1 + [H] | 468
- C-H: Cc1cccc(C(=O)Cc2[c]cccc2)c1 + [H] | 470
- C-H: Cc1cccc(C(=O)Cc2c[c]ccc2)c1 + [H] | 471
- C-H: Cc1c[c]cc(C(=O)Cc2ccccc2)c1 + [H] | 471
- C-H: Cc1[c]ccc(C(=O)Cc2ccccc2)c1 + [H] | 471
- C-H: Cc1cccc(C(=O)Cc2cc[c]cc2)c1 + [H] | 472

## COC(=O)C1CCN(OC(C)=O)C1

- N-O: COC(=O)C1CC[N]C1 + CC([O])=O | 215
- C-O: COC(=O)C1CCN([O])C1 + C[C]=O | 274
- C-O: [CH3] + CC(=O)ON1CCC(C([O])=O)C1 | 361
- C-H: COC(=O)[C]1CCN(OC(C)=O)C1 + [H] | 380
- C-C: COC(=O)C1CCN(O[C]=O)C1 + [CH3] | 382
- C-C: CO[C]=O + CC(=O)ON1C[CH]CC1 | 383
- C-H: COC(=O)C1[CH]N(OC(C)=O)CC1 + [H] | 387
- C-H: COC(=O)C1C[CH]N(OC(C)=O)C1 + [H] | 403
- C-H: COC(=O)C1[CH]CN(OC(C)=O)C1 + [H] | 413
- C-H: [CH2]C(=O)ON1CCC(C(=O)OC)C1 + [H] | 415
- C-H: [CH2]OC(=O)C1CCN(OC(C)=O)C1 + [H] | 417
- C-O: C[O] + CC(=O)ON1CCC([C]=O)C1 | 422

## O=S(=O)(Nc1coc(Br)n1)c1cnccn1

- N-S: O=[S](=O)c1cnccn1 + [NH]c1coc(Br)n1 | 253
- C-S: O=[S](=O)Nc1coc(Br)n1 + [c]1cnccn1 | 325
- C-Br: O=S(=O)(Nc1co[c]n1)c1cnccn1 + [Br] | 354
- N-H: O=S(=O)([N]c1coc(Br)n1)c1cnccn1 + [H] | 380
- C-H: O=S(=O)(Nc1coc(Br)n1)c1cn[c]cn1 + [H] | 453
- C-H: O=S(=O)(Nc1coc(Br)n1)c1cnc[c]n1 + [H] | 456
- C-H: O=S(=O)(Nc1coc(Br)n1)c1[c]nccn1 + [H] | 460
- C-N: [NH]S(=O)(=O)c1cnccn1 + Brc1n[c]co1 | 474
- C-H: O=S(=O)(Nc1[c]oc(Br)n1)c1cnccn1 + [H] | 521